Conformers, computed (gas phase, atoms numbered as in the SMILES, hydrogens last, ±0.1 kcal/mol)

**C[Si@](CO)(CC(F)F)c1ccc(F)cc1**

| conformer | shape | relative energy (kcal/mol) |
| --- | --- | --- |
| 1 | C1-Si2-C3-O4 -168°; Si2-C3-O4-H21 -176°; C1-Si2-C5-C6 78°; Si2-C5-C6-F7 -172°; C1-Si2-C9-C10 13° | 0.00 |
| 2 | C1-Si2-C3-O4 -64°; Si2-C3-O4-H21 177°; C1-Si2-C5-C6 140°; Si2-C5-C6-F7 175°; C1-Si2-C9-C10 -15° | 0.35 |
| 3 | C1-Si2-C3-O4 174°; Si2-C3-O4-H21 58°; C1-Si2-C5-C6 -174°; Si2-C5-C6-F7 177°; C1-Si2-C9-C10 49° | 0.37 |
| 4 | C1-Si2-C3-O4 -66°; Si2-C3-O4-H21 178°; C1-Si2-C5-C6 -72°; Si2-C5-C6-F7 176°; C1-Si2-C9-C10 -180° | 0.83 |
| 5 | C1-Si2-C3-O4 -64°; Si2-C3-O4-H21 176°; C1-Si2-C5-C6 51°; Si2-C5-C6-F7 -66°; C1-Si2-C9-C10 -45° | 1.01 |

**COC(=O)Cc1cnsn1**

| conformer | shape | relative energy (kcal/mol) |
| --- | --- | --- |
| 1 | C1-O2-C3-O4 1°; O2-C3-C5-C6 -163°; C3-C5-C6-C7 -55° | 0.00 |
| 2 | C1-O2-C3-O4 1°; O2-C3-C5-C6 -155°; C3-C5-C6-C7 -51° | 0.00 |
| 3 | C1-O2-C3-O4 1°; O2-C3-C5-C6 59°; C3-C5-C6-C7 -69° | 0.86 |
| 4 | C1-O2-C3-O4 -1°; O2-C3-C5-C6 -56°; C3-C5-C6-C7 80° | 0.86 |
| 5 | C1-O2-C3-O4 180°; O2-C3-C5-C6 173°; C3-C5-C6-C7 50° | 7.65 |

**NCN1C[C@H](c2ccccc2)CC1=O**

| conformer | shape | relative energy (kcal/mol) |
| --- | --- | --- |
| 1 | H15-N1-C2-N3 -59°; N1-C2-N3-C4 80°; C4-C5-C6-C7 -63° | 0.00 |
| 2 | H15-N1-C2-N3 -164°; N1-C2-N3-C4 71°; C4-C5-C6-C7 119° | 0.39 |
| 3 | H15-N1-C2-N3 61°; N1-C2-N3-C4 80°; C4-C5-C6-C7 -146° | 0.74 |
| 4 | H15-N1-C2-N3 57°; N1-C2-N3-C4 -122°; C4-C5-C6-C7 34° | 1.27 |
| 5 | H15-N1-C2-N3 59°; N1-C2-N3-C4 -82°; C4-C5-C6-C7 31° | 1.40 |

**C1CC[C@H]2SCC[C@@H]2NC1**

| conformer | shape | relative energy (kcal/mol) |
| --- | --- | --- |
| 1 | differs in other angles | 0.00 |
| 2 | differs in other angles | 0.85 |
| 3 | differs in other angles | 2.58 |

**O=C(O)/C=C\C1CCC1**

| conformer | shape | relative energy (kcal/mol) |
| --- | --- | --- |
| 1 | O1-C2-O3-H10 0°; O1-C2-C4-C5 -2°; C4-C5-C6-C7 -132° | 0.00 |
| 2 | O1-C2-O3-H10 0°; O1-C2-C4-C5 1°; C4-C5-C6-C7 -130° | 1.06 |
| 3 | O1-C2-O3-H10 0°; O1-C2-C4-C5 -177°; C4-C5-C6-C7 131° | 1.33 |
| 4 | O1-C2-O3-H10 0°; O1-C2-C4-C5 178°; C4-C5-C6-C7 -131° | 2.40 |
| 5 | O1-C2-O3-H10 0°; O1-C2-C4-C5 -180°; C4-C5-C6-C7 -56° | 5.40 |

**CO[C@](O)(Cc1ccc(N)cc1)[C@H]1CO1**

| conformer | shape | relative energy (kcal/mol) |
| --- | --- | --- |
| 1 | C1-O2-C3-O4 -57°; O2-C3-O4-H19 93°; O2-C3-C5-C6 -176°; C3-C5-C6-C7 -77°; C8-C9-N10-H24 27°; hydrogen bond O4-H···O15 2.05 Å | 0.00 |
| 2 | C1-O2-C3-O4 59°; O2-C3-O4-H19 75°; O2-C3-C5-C6 -170°; C3-C5-C6-C7 100°; C8-C9-N10-H24 156°; hydrogen bond O4-H···O15 2.11 Å | 0.06 |
| 3 | C1-O2-C3-O4 -61°; O2-C3-O4-H19 91°; O2-C3-C5-C6 -71°; C3-C5-C6-C7 -105°; C8-C9-N10-H24 -156°; hydrogen bond O4-H···O15 2.06 Å | 0.59 |
| 4 | C1-O2-C3-O4 56°; O2-C3-O4-H19 76°; O2-C3-C5-C6 -68°; C3-C5-C6-C7 -107°; C8-C9-N10-H24 -27°; hydrogen bond O4-H···O15 2.09 Å | 0.75 |
| 5 | C1-O2-C3-O4 -59°; O2-C3-O4-H19 -69°; O2-C3-C5-C6 68°; C3-C5-C6-C7 96°; C8-C9-N10-H24 26° | 1.87 |